**Reaction enthalpies from bond strengths (computed, gas phase, 298.15 K, bond dissociation enthalpies in kJ/mol, from a machine-learned potential, ±3 kJ/mol)**

COC(=O)c1ccc2ccc(S(C)(=O)=O)cc2n1 + O -> CO + CS(=O)(=O)c1ccc2ccc(C(=O)O)nc2c1
Broken: C-O in COC(=O)c1ccc2ccc(S(C)(=O)=O)cc2n1 369.9, O-H in O 496.4
Formed: C-O in CO 384.1, O-H in CS(=O)(=O)c1ccc2ccc(C(=O)O)nc2c1 473.1
ΔH = 866.3 - 857.2 = 9.1 kJ/mol